**Computed conformers (isolated molecules, atoms numbered as in the SMILES, hydrogens last, ±0.1 kcal/mol)**

CC(C)[C@H]1CCC[C@H]1/C=C/C(F)F:

| conformer | shape | relative energy (kcal/mol) |
| --- | --- | --- |
| 1 | C1-C2-C4-C5 58°; C7-C8-C9-C10 -122°; C9-C10-C11-F12 -121° | 0.00 |
| 2 | C1-C2-C4-C5 58°; C7-C8-C9-C10 -122°; C9-C10-C11-F12 -6° | 0.78 |
| 3 | C1-C2-C4-C5 -57°; C7-C8-C9-C10 -128°; C9-C10-C11-F12 -124° | 2.54 |
| 4 | C1-C2-C4-C5 -177°; C7-C8-C9-C10 -118°; C9-C10-C11-F12 -124° | 2.99 |
| 5 | C1-C2-C4-C5 65°; C7-C8-C9-C10 -3°; C9-C10-C11-F12 -124° | 3.13 |

CC(C)[C@H]1CCC[C@H]1/C=C\C(F)F:

| conformer | shape | relative energy (kcal/mol) |
| --- | --- | --- |
| 1 | C1-C2-C4-C5 58°; C7-C8-C9-C10 -120°; C9-C10-C11-F12 124° | 0.00 |
| 2 | C1-C2-C4-C5 57°; C7-C8-C9-C10 -107°; C9-C10-C11-F12 -66° | 1.72 |
| 3 | C1-C2-C4-C5 -61°; C7-C8-C9-C10 -160°; C9-C10-C11-F12 -112° | 2.57 |
| 4 | C1-C2-C4-C5 66°; C7-C8-C9-C10 -143°; C9-C10-C11-F12 -118° | 2.66 |
| 5 | C1-C2-C4-C5 159°; C7-C8-C9-C10 -125°; C9-C10-C11-F12 130° | 3.23 |

CC(C)[C@H]1CCC[C@@H]1/C=C/C(F)F:

| conformer | shape | relative energy (kcal/mol) |
| --- | --- | --- |
| 1 | C1-C2-C4-C5 178°; C7-C8-C9-C10 120°; C9-C10-C11-F12 120° | 0.00 |
| 2 | C1-C2-C4-C5 178°; C7-C8-C9-C10 -5°; C9-C10-C11-F12 -123° | 0.70 |
| 3 | C1-C2-C4-C5 -75°; C7-C8-C9-C10 116°; C9-C10-C11-F12 -120° | 0.81 |
| 4 | C1-C2-C4-C5 60°; C7-C8-C9-C10 124°; C9-C10-C11-F12 -124° | 0.87 |
| 5 | C1-C2-C4-C5 -56°; C7-C8-C9-C10 5°; C9-C10-C11-F12 -121° | 1.32 |

CC(C)[C@H]1CCC[C@@H]1/C=C\C(F)F:

| conformer | shape | relative energy (kcal/mol) |
| --- | --- | --- |
| 1 | C1-C2-C4-C5 -66°; C7-C8-C9-C10 123°; C9-C10-C11-F12 -124° | 0.00 |
| 2 | C1-C2-C4-C5 -55°; C7-C8-C9-C10 130°; C9-C10-C11-F12 -135° | 0.11 |
| 3 | C1-C2-C4-C5 178°; C7-C8-C9-C10 117°; C9-C10-C11-F12 119° | 0.15 |
| 4 | C1-C2-C4-C5 159°; C7-C8-C9-C10 115°; C9-C10-C11-F12 -126° | 0.72 |
| 5 | C1-C2-C4-C5 55°; C7-C8-C9-C10 107°; C9-C10-C11-F12 116° | 0.83 |

CC(C)C/C(Br)=N\O:

| conformer | shape | relative energy (kcal/mol) |
| --- | --- | --- |
| 1 | C1-C2-C4-C5 -61°; C2-C4-C5-Br6 -71°; C5-N7-O8-H18 179° | 0.00 |
| 2 | C1-C2-C4-C5 -63°; C2-C4-C5-Br6 101°; C5-N7-O8-H18 -178° | 0.76 |
| 3 | C1-C2-C4-C5 -65°; C2-C4-C5-Br6 88°; C5-N7-O8-H18 -177° | 1.73 |

18
CC(C)C/C(Br)=N\O conformer 1, 0.00 kcal/mol
C 0.42 1.46 -0.13
C 0.76 0.11 0.47
C 2.13 -0.36 0.03
C -0.29 -0.95 0.08
C -1.66 -0.61 0.56
Br -1.96 -0.74 2.43
N -2.67 -0.21 -0.10
O -2.38 -0.11 -1.47
H 0.41 1.41 -1.22
H 1.15 2.21 0.17
H -0.57 1.81 0.19
H 0.75 0.19 1.56
H 2.17 -0.47 -1.06
H 2.39 -1.32 0.48
H 2.90 0.36 0.31
H -0.01 -1.92 0.50
H -0.33 -1.04 -1.00
H -3.22 0.18 -1.82

18
CC(C)C/C(Br)=N\O conformer 2, 0.76 kcal/mol
C -0.86 1.09 1.06
C -0.03 -0.12 0.65
C 1.00 -0.45 1.72
C 0.70 0.11 -0.69
C -0.24 0.31 -1.83
Br -0.54 2.07 -2.45
N -0.89 -0.58 -2.47
O -0.60 -1.85 -1.95
H -0.23 1.97 1.17
H -1.35 0.91 2.01
H -1.63 1.32 0.32
H -0.69 -0.98 0.52
H 1.71 0.37 1.84
H 1.57 -1.34 1.46
H 0.52 -0.63 2.68
H 1.30 -0.77 -0.92
H 1.36 0.97 -0.60
H -1.12 -2.42 -2.52

18
CC(C)C/C(Br)=N\O conformer 3, 1.73 kcal/mol
C -1.61 0.45 1.03
C -0.68 -0.60 0.42
C -0.91 -0.71 -1.08
C 0.80 -0.36 0.77
C 1.39 0.90 0.20
Br 1.23 2.48 1.22
N 2.03 1.05 -0.88
O 2.14 -0.17 -1.58
H -1.44 0.56 2.10
H -1.46 1.42 0.56
H -2.65 0.16 0.88
H -0.93 -1.56 0.87
H -1.95 -0.94 -1.29
H -0.67 0.23 -1.58
H -0.29 -1.49 -1.52
H 0.92 -0.33 1.85
H 1.39 -1.19 0.38
H 2.68 0.09 -2.34

COC(=O)c1nsnc1Cl:

| conformer | shape | relative energy (kcal/mol) |
| --- | --- | --- |
| 1 | C1-O2-C3-O4 0°; O2-C3-C5-N6 0° | 0.00 |
| 2 | C1-O2-C3-O4 0°; O2-C3-C5-N6 -179° | 1.14 |
| 3 | C1-O2-C3-O4 -172°; O2-C3-C5-N6 52° | 7.05 |

13
COC(=O)c1nsnc1Cl conformer 1, 0.00 kcal/mol
C -2.26 0.13 -1.23
O -0.86 -0.14 -1.06
C -0.40 0.15 0.15
O -1.06 0.59 1.06
C 1.05 -0.15 0.27
N 1.74 -0.64 -0.75
S 3.27 -0.84 -0.26
N 3.12 -0.32 1.27
C 1.86 0.02 1.44
Cl 1.33 0.62 2.94
H -2.49 -0.14 -2.25
H -2.47 1.18 -1.05
H -2.84 -0.47 -0.53

13
COC(=O)c1nsnc1Cl conformer 2, 1.14 kcal/mol
C -1.22 -2.12 0.15
O -0.46 -0.98 -0.26
C -0.26 -0.08 0.70
O -0.66 -0.18 1.83
C 0.54 1.09 0.21
N 0.81 2.05 1.08
S 1.67 3.17 0.31
N 1.73 2.50 -1.17
C 1.08 1.36 -1.09
Cl 0.94 0.39 -2.48
H -2.20 -1.82 0.50
H -0.70 -2.64 0.95
H -1.29 -2.75 -0.73

13
COC(=O)c1nsnc1Cl conformer 3, 7.05 kcal/mol
C 2.02 0.37 -0.03
O 1.41 0.01 1.22
C 0.10 -0.25 1.28
O -0.45 -0.41 2.34
C -0.68 -0.36 0.01
N -0.31 -1.16 -0.98
S -1.49 -1.13 -2.09
N -2.51 -0.08 -1.37
C -1.95 0.25 -0.23
Cl -2.70 1.36 0.83
H 2.15 -0.51 -0.66
H 2.98 0.78 0.24
H 1.43 1.11 -0.56